Dissociation curves (computed, isolated molecules, molecules kept rigid in the shapes that they have in contact, zero with the same shapes far apart, machine-learned potential, ±0.4 kJ/mol)

**hydroxide, [OH-] and carbon disulfide, S=C=S, O···S**

{"distance_angstrom": 1.72, "energy_kj_per_mol": -71}
{"distance_angstrom": 1.92, "energy_kj_per_mol": -109}
{"distance_angstrom": 2.12, "energy_kj_per_mol": -118}
{"distance_angstrom": 2.32, "energy_kj_per_mol": -112}
{"distance_angstrom": 2.52, "energy_kj_per_mol": -100}
{"distance_angstrom": 2.82, "energy_kj_per_mol": -78}
{"distance_angstrom": 3.12, "energy_kj_per_mol": -60}
{"distance_angstrom": 3.62, "energy_kj_per_mol": -38}
{"distance_angstrom": 4.12, "energy_kj_per_mol": -24}
{"distance_angstrom": 5.12, "energy_kj_per_mol": -11}
{"distance_angstrom": 6.12, "energy_kj_per_mol": -5}
{"distance_angstrom": 8.12, "energy_kj_per_mol": -2}

**[C-]#[N+]CN(C)C and c1cnc[nH]1, C···N**

{"distance_angstrom": 2.68, "energy_kj_per_mol": -18}
{"distance_angstrom": 2.88, "energy_kj_per_mol": -28}
{"distance_angstrom": 3.08, "energy_kj_per_mol": -30}
{"distance_angstrom": 3.28, "energy_kj_per_mol": -29}
{"distance_angstrom": 3.48, "energy_kj_per_mol": -26}
{"distance_angstrom": 3.78, "energy_kj_per_mol": -21}
{"distance_angstrom": 4.08, "energy_kj_per_mol": -17}
{"distance_angstrom": 4.58, "energy_kj_per_mol": -11}
{"distance_angstrom": 5.08, "energy_kj_per_mol": -8}
{"distance_angstrom": 6.08, "energy_kj_per_mol": -4}
{"distance_angstrom": 7.08, "energy_kj_per_mol": -2}
{"distance_angstrom": 9.08, "energy_kj_per_mol": -1}

**FC1CCCC1 and acetamide, CC(N)=O, F···H**

{"distance_angstrom": 1.58, "energy_kj_per_mol": -9}
{"distance_angstrom": 1.78, "energy_kj_per_mol": -24}
{"distance_angstrom": 1.98, "energy_kj_per_mol": -28}
{"distance_angstrom": 2.18, "energy_kj_per_mol": -26}
{"distance_angstrom": 2.38, "energy_kj_per_mol": -23}
{"distance_angstrom": 2.68, "energy_kj_per_mol": -17}
{"distance_angstrom": 2.98, "energy_kj_per_mol": -13}
{"distance_angstrom": 3.48, "energy_kj_per_mol": -8}
{"distance_angstrom": 3.98, "energy_kj_per_mol": -5}
{"distance_angstrom": 4.98, "energy_kj_per_mol": -2}
{"distance_angstrom": 5.98, "energy_kj_per_mol": -1}
{"distance_angstrom": 7.98, "energy_kj_per_mol": -1}

**C#CC(=O)C=O and hydrogen chloride, Cl, O···Cl**

{"distance_angstrom": 2.92, "energy_kj_per_mol": -10}
{"distance_angstrom": 3.12, "energy_kj_per_mol": -19}
{"distance_angstrom": 3.32, "energy_kj_per_mol": -21}
{"distance_angstrom": 3.52, "energy_kj_per_mol": -20}
{"distance_angstrom": 3.72, "energy_kj_per_mol": -18}
{"distance_angstrom": 4.02, "energy_kj_per_mol": -14}
{"distance_angstrom": 4.32, "energy_kj_per_mol": -11}
{"distance_angstrom": 4.82, "energy_kj_per_mol": -7}
{"distance_angstrom": 5.32, "energy_kj_per_mol": -4}
{"distance_angstrom": 6.32, "energy_kj_per_mol": -1}
{"distance_angstrom": 7.32, "energy_kj_per_mol": 0}
{"distance_angstrom": 9.32, "energy_kj_per_mol": 0}

**OC[C@@H](F)Br and hydrogen chloride, Cl, Br···Cl**

{"distance_angstrom": 3.71, "energy_kj_per_mol": -18}
{"distance_angstrom": 3.91, "energy_kj_per_mol": -23}
{"distance_angstrom": 4.11, "energy_kj_per_mol": -25}
{"distance_angstrom": 4.31, "energy_kj_per_mol": -24}
{"distance_angstrom": 4.51, "energy_kj_per_mol": -21}
{"distance_angstrom": 4.81, "energy_kj_per_mol": -17}
{"distance_angstrom": 5.11, "energy_kj_per_mol": -13}
{"distance_angstrom": 5.61, "energy_kj_per_mol": -8}
{"distance_angstrom": 6.11, "energy_kj_per_mol": -5}
{"distance_angstrom": 7.11, "energy_kj_per_mol": -2}
{"distance_angstrom": 8.11, "energy_kj_per_mol": -1}
{"distance_angstrom": 10.11, "energy_kj_per_mol": 0}

**CN(C=O)CS and pyrrole, c1cc[nH]c1, O···H**

{"distance_angstrom": 1.54, "energy_kj_per_mol": -11}
{"distance_angstrom": 1.74, "energy_kj_per_mol": -29}
{"distance_angstrom": 1.94, "energy_kj_per_mol": -33}
{"distance_angstrom": 2.14, "energy_kj_per_mol": -31}
{"distance_angstrom": 2.34, "energy_kj_per_mol": -27}
{"distance_angstrom": 2.64, "energy_kj_per_mol": -21}
{"distance_angstrom": 2.94, "energy_kj_per_mol": -16}
{"distance_angstrom": 3.44, "energy_kj_per_mol": -10}
{"distance_angstrom": 3.94, "energy_kj_per_mol": -7}
{"distance_angstrom": 4.94, "energy_kj_per_mol": -3}
{"distance_angstrom": 5.94, "energy_kj_per_mol": -2}
{"distance_angstrom": 7.94, "energy_kj_per_mol": -1}